Computed isomers (gas phase, 298.15 K, from a machine-learned potential, ±0.013 eV)

C16H27FNO4PS:

isomer: relative enthalpy (eV)
- CP(C)[C@H]1CO[C@H]1NC(=O)[C@@H]1C[C@@H](F)S[C@H]2CO[C@H](CCO)C[C@H]12: 0.000
- CP(C)[C@H]1CO[C@H]1NC(=O)[C@H]1C[C@@H](F)S[C@@H]2CO[C@@H](CCO)C[C@H]21: 0.055
- CP(C)[C@H]1CO[C@H]1NC(=O)[C@@H]1C[C@@H](F)S[C@@H]2CO[C@H](CCO)C[C@@H]21: 0.069
- CP(C)[C@H]1CO[C@H]1NC(=O)[C@H]1C[C@H](F)S[C@H]2CO[C@@H](CCO)C[C@H]21: 0.195

C8H9NO:

- N[C@H]1O[C@H]1c1ccccc1: 0.000
- N[C@H]1O[C@@H]1c1ccccc1: 0.000

C13H22F3NO3S:

- C[C@H]1C[C@H]2CC[C@](CN)(OC(F)(F)F)C[C@H]2[C@@H]1S(C)(=O)=O: 0.000
- C[C@H]1C[C@H]2CC[C@@](CN)(OC(F)(F)F)C[C@H]2[C@@H]1S(C)(=O)=O: 0.007
- C[C@H]1C[C@H]2CC[C@@](CN)(OC(F)(F)F)C[C@@H]2[C@H]1S(C)(=O)=O: 0.161
- C[C@H]1C[C@H]2CC[C@@](CN)(OC(F)(F)F)C[C@H]2[C@H]1S(C)(=O)=O: 0.267